**Calculated vibrations (gas phase, harmonic)**

**NN[C@H]1Nc2c(F)nc3c(c2CC[C@@H]1C(N)=O)CCC3, C13H18FN5O**

Vibrational wavenumbers, cm⁻¹: 38, 42, 50, 91, 108, 124, 134, 176, 186, 214, 220, 252, 265, 284, 315, 340, 347, 366, 391, 399, 404, 454, 466, 487, 533, 547, 568, 598, 620, 634, 642, 663, 698, 713, 750, 771, 782, 822, 844, 852, 891, 899, 909, 928, 962, 982, 989, 1024, 1034, 1057, 1063, 1099, 1112, 1121, 1146, 1156, 1179, 1190, 1204, 1212, 1239, 1255, 1266, 1279, 1287, 1309, 1312, 1321, 1332, 1346, 1366, 1374, 1380, 1392, 1401, 1407, 1444, 1482, 1484, 1487, 1491, 1505, 1507, 1511, 1528, 1616, 1626, 1658, 1694, 1752, 3006, 3019, 3022, 3035, 3039, 3058, 3068, 3082, 3089, 3106, 3119, 3125, 3468, 3487, 3537, 3567, 3585, 3708
Zero-point energy: 834.5 kJ/mol
Entropy at 298.15 K (vibrations below 60 cm^-1 counted as 60): 560.4 J/(mol K)
Rotational constants (GHz): 0.542, 0.244, 0.182

**NN[C@H]1Nc2cccnc2[C@@]1(NC[C@H]1CCCNC1)B(O)O, C13H23BN6O2**

Vibrational wavenumbers, cm⁻¹: 9, 33, 50, 73, 80, 90, 102, 120, 126, 145, 188, 191, 210, 236, 262, 273, 282, 322, 328, 339, 350, 395, 435, 439, 443, 462, 471, 519, 550, 578, 585, 591, 620, 650, 690, 699, 727, 740, 764, 789, 793, 804, 812, 824, 848, 871, 883, 892, 904, 933, 940, 950, 958, 983, 985, 1007, 1012, 1056, 1059, 1066, 1083, 1100, 1112, 1119, 1122, 1137, 1144, 1150, 1159, 1177, 1195, 1209, 1241, 1243, 1255, 1270, 1288, 1304, 1308, 1314, 1316, 1339, 1344, 1347, 1360, 1375, 1382, 1382, 1390, 1400, 1413, 1416, 1466, 1477, 1479, 1488, 1489, 1492, 1499, 1503, 1508, 1513, 1537, 1627, 1647, 1680, 2964, 2975, 3006, 3016, 3018, 3022, 3036, 3061, 3071, 3082, 3087, 3106, 3184, 3190, 3210, 3471, 3484, 3492, 3507, 3545, 3581, 3734, 3750
Zero-point energy: 1016.4 kJ/mol
Entropy at 298.15 K (vibrations below 60 cm^-1 counted as 60): 614.7 J/(mol K)
Rotational constants (GHz): 0.406, 0.173, 0.155

**NN[C@H]1Nc2cccnc2[C@@]1(NC[C@@H]1CCCNC1)B(O)O, C13H23BN6O2**

Vibrational wavenumbers, cm⁻¹: 17, 28, 50, 67, 84, 93, 105, 115, 122, 154, 163, 189, 213, 222, 236, 245, 280, 317, 334, 346, 368, 381, 407, 438, 454, 462, 477, 497, 516, 536, 553, 581, 587, 612, 659, 667, 706, 766, 777, 781, 786, 806, 823, 839, 871, 881, 883, 897, 909, 916, 941, 949, 969, 977, 985, 1002, 1019, 1044, 1058, 1062, 1067, 1082, 1110, 1122, 1127, 1136, 1139, 1147, 1164, 1168, 1175, 1198, 1203, 1240, 1250, 1268, 1280, 1296, 1308, 1315, 1322, 1338, 1344, 1347, 1376, 1381, 1384, 1390, 1401, 1411, 1416, 1423, 1443, 1472, 1479, 1487, 1489, 1491, 1498, 1504, 1510, 1517, 1537, 1629, 1650, 1657, 2955, 2975, 3004, 3010, 3015, 3020, 3062, 3069, 3072, 3076, 3085, 3111, 3186, 3194, 3210, 3459, 3477, 3492, 3506, 3549, 3606, 3621, 3842
Zero-point energy: 1013.9 kJ/mol
Entropy at 298.15 K (vibrations below 60 cm^-1 counted as 60): 618.9 J/(mol K)
Rotational constants (GHz): 0.435, 0.184, 0.161

**NN[C@H]1Nc2nnnc(OCc3cnsn3)c21, C7H8N8OS**

Vibrational wavenumbers, cm⁻¹: 23, 28, 52, 74, 100, 150, 172, 206, 240, 266, 296, 324, 356, 392, 482, 516, 530, 541, 583, 592, 618, 638, 670, 697, 714, 744, 771, 774, 792, 817, 846, 860, 916, 918, 945, 976, 982, 997, 1034, 1074, 1124, 1170, 1189, 1211, 1222, 1242, 1282, 1296, 1328, 1337, 1343, 1385, 1411, 1430, 1462, 1493, 1512, 1522, 1624, 1680, 1681, 3101, 3104, 3172, 3239, 3454, 3561, 3562, 3574
Zero-point energy: 469.0 kJ/mol
Entropy at 298.15 K (vibrations below 60 cm^-1 counted as 60): 502.3 J/(mol K)
Rotational constants (GHz): 0.923, 0.227, 0.206

**NN[C@H]1Nc2nnncc2CO1, C5H8N6O**

Vibrational wavenumbers, cm⁻¹: 52, 123, 146, 196, 247, 277, 323, 369, 379, 399, 435, 527, 550, 594, 629, 656, 762, 792, 802, 825, 910, 948, 961, 1002, 1026, 1054, 1082, 1106, 1134, 1143, 1214, 1256, 1278, 1282, 1334, 1336, 1341, 1372, 1405, 1414, 1498, 1515, 1533, 1605, 1634, 1678, 3007, 3025, 3117, 3181, 3475, 3491, 3605, 3620
Zero-point energy: 410.7 kJ/mol
Entropy at 298.15 K (vibrations below 60 cm^-1 counted as 60): 405.8 J/(mol K)
Rotational constants (GHz): 2.767, 0.587, 0.494

**NN[C@H]1O[C@H](C(=O)Nc2cccc(O)c2)[C@H]1[C@@H](F)n1cc(Cl)cn1, C14H15ClFN5O3**

Vibrational wavenumbers, cm⁻¹: 13, 19, 26, 43, 56, 62, 74, 98, 121, 130, 144, 164, 192, 209, 231, 240, 262, 277, 291, 303, 340, 341, 353, 398, 439, 454, 465, 480, 506, 513, 539, 587, 619, 630, 652, 667, 680, 697, 708, 760, 776, 787, 810, 841, 851, 858, 862, 874, 893, 906, 918, 937, 956, 983, 991, 994, 1005, 1013, 1026, 1054, 1090, 1109, 1133, 1144, 1168, 1180, 1181, 1200, 1217, 1229, 1233, 1256, 1270, 1280, 1311, 1320, 1326, 1337, 1346, 1358, 1374, 1376, 1390, 1406, 1426, 1437, 1474, 1494, 1534, 1539, 1582, 1594, 1653, 1672, 1676, 1754, 3074, 3078, 3106, 3122, 3177, 3187, 3201, 3258, 3266, 3267, 3459, 3561, 3578, 3579, 3845
Zero-point energy: 783.2 kJ/mol
Entropy at 298.15 K (vibrations below 60 cm^-1 counted as 60): 650.0 J/(mol K)
Rotational constants (GHz): 0.418, 0.083, 0.080